## Conformers, computed (isolated molecules, atoms numbered as in the SMILES, hydrogens last, ±0.004 eV)

### C#C[C@]1(C#N)S[C@]1(C#N)[C@](C)(N)C(=C)C

conformer: shape | energy above the lowest (eV)
1: S6-C7-C10-C11 97°; C7-C10-N12-H20 60°; C7-C10-C13-C14 144° | 0.000
2: S6-C7-C10-C11 70°; C7-C10-N12-H20 56°; C7-C10-C13-C14 -113° | 0.026
3: S6-C7-C10-C11 -25°; C7-C10-N12-H20 63°; C7-C10-C13-C14 132° | 0.032
4: S6-C7-C10-C11 71°; C7-C10-N12-H20 -173°; C7-C10-C13-C14 -122° | 0.085
5: S6-C7-C10-C11 -27°; C7-C10-N12-H20 -56°; C7-C10-C13-C14 -36° | 0.108

### C#C[C@]1(C#N)S[C@]1(C#N)[C@@](C)(N)C(=C)C

1: S6-C7-C10-C11 -154°; C7-C10-N12-H20 -65°; C7-C10-C13-C14 -20° | 0.000
2: S6-C7-C10-C11 -150°; C7-C10-N12-H20 -67°; C7-C10-C13-C14 106° | 0.008
3: S6-C7-C10-C11 -48°; C7-C10-N12-H20 -65°; C7-C10-C13-C14 -134° | 0.034
4: S6-C7-C10-C11 -149°; C7-C10-N12-H20 -174°; C7-C10-C13-C14 126° | 0.066
5: S6-C7-C10-C11 -24°; C7-C10-N12-H20 -164°; C7-C10-C13-C14 -4° | 0.103

### C#C[C@]1(C#N)S[C@@]1(C#N)[C@](C)(N)C(=C)C

1: S6-C7-C10-C11 155°; C7-C10-N12-H20 -52°; C7-C10-C13-C14 19° | 0.000
2: S6-C7-C10-C11 150°; C7-C10-N12-H20 -48°; C7-C10-C13-C14 -107° | 0.007
3: S6-C7-C10-C11 47°; C7-C10-N12-H20 -55°; C7-C10-C13-C14 133° | 0.027
4: S6-C7-C10-C11 149°; C7-C10-N12-H20 165°; C7-C10-C13-C14 -126° | 0.047
5: S6-C7-C10-C11 153°; C7-C10-N12-H20 149°; C7-C10-C13-C14 18° | 0.067

### C#C[C@]1(/C(=N/O)S(N)(=O)=O)CCC[C@H]1S

1: C2-C3-C4-N5 -109°; C4-N5-O6-H17 177°; C3-C4-S7-N8 -123°; C4-S7-N8-H18 -59°; C13-C14-S15-H27 -175°; hydrogen bond N8-H···O6 2.22 Å | 0.000
2: C2-C3-C4-N5 -106°; C4-N5-O6-H17 177°; C3-C4-S7-N8 -114°; C4-S7-N8-H18 -61°; C13-C14-S15-H27 46°; hydrogen bond N8-H···O6 2.30 Å | 0.069
3: C2-C3-C4-N5 6°; C4-N5-O6-H17 177°; C3-C4-S7-N8 -130°; C4-S7-N8-H18 67°; C13-C14-S15-H27 -155°; hydrogen bond N8-H···O6 2.17 Å | 0.073
4: C2-C3-C4-N5 -144°; C4-N5-O6-H17 -176°; C3-C4-S7-N8 123°; C4-S7-N8-H18 62°; C13-C14-S15-H27 174°; hydrogen bond N8-H···O6 2.20 Å | 0.104
5: C2-C3-C4-N5 -118°; C4-N5-O6-H17 -179°; C3-C4-S7-N8 128°; C4-S7-N8-H18 -120°; C13-C14-S15-H27 -65° | 0.143

### C#C[C@]1(/C(=N\O)S(N)(=O)=O)CCC[C@@H]1S

1: C2-C3-C4-N5 -63°; C4-N5-O6-H17 -180°; C3-C4-S7-N8 -78°; C4-S7-N8-H18 -70°; C13-C14-S15-H27 -60° | 0.000
2: C2-C3-C4-N5 178°; C4-N5-O6-H17 -179°; C3-C4-S7-N8 -179°; C4-S7-N8-H18 63°; C13-C14-S15-H27 -68° | 0.020
3: C2-C3-C4-N5 61°; C4-N5-O6-H17 -177°; C3-C4-S7-N8 178°; C4-S7-N8-H18 64°; C13-C14-S15-H27 -46° | 0.049
4: C2-C3-C4-N5 -173°; C4-N5-O6-H17 -180°; C3-C4-S7-N8 176°; C4-S7-N8-H18 66°; C13-C14-S15-H27 -164° | 0.075
5: C2-C3-C4-N5 -64°; C4-N5-O6-H17 179°; C3-C4-S7-N8 -79°; C4-S7-N8-H18 91°; C13-C14-S15-H27 -63° | 0.078

### C#C[C@]1(C(=O)[C@]23CNCC[C@@H]2NC3)CCCOC1

1: C2-C3-C4-O5 168°; C3-C4-C6-C7 -67°; C2 on C3 axial; C4 on C3 equatorial; C4 on C6 axial; C13 on C6 equatorial; N12 on C11 equatorial | 0.000
2: C2-C3-C4-O5 -178°; C3-C4-C6-C7 -73° | 0.147
3: C2-C3-C4-O5 -102°; C3-C4-C6-C7 -58°; C2 on C3 axial; C4 on C3 equatorial; C4 on C6 axial; C13 on C6 equatorial; N12 on C11 equatorial | 0.192